**Calculated bond lengths and angles of O/N=C/c1cnon1 (gas phase, atoms numbered as in the SMILES, hydrogens last)**

bond	length (Å)
O1-N2	1.387
N2=C3	1.277
C3-C4	1.451
C4:C5	1.423
C5:N6	1.299
N6:O7	1.372
O7:N8	1.363
N8:C4	1.306
O1-H9	0.960
C3-H10	1.084
C5-H11	1.075

angle	value (degrees)
O1-N2-C3	110.5
N2-C3-C4	118.0
C3-C4-C5	130.2
C3-C4-N8	121.3
C5-C4-N8	108.5
C4-C5-N6	108.8
C5-N6-O7	105.7
N6-O7-N8	111.2
O7-N8-C4	105.8